Computed reaction thermochemistry (isolated molecules, 298.15 K, ±0.4 to 0.8 kcal/mol)

reaction,type,ΔH (kcal/mol)
Cc1nc(N(C)C)c([N+](=O)[O-])o1 + O ⇌ Cc1nc(N(C)C)co1 + O[N+](=O)[O-],reverse of the nitration of the aromatic ring with nitric acid,24.8
Cc1nc(N(C)C)c(Cl)o1 + Cl ⇌ Cc1nc(N(C)C)co1 + ClCl,reverse of the chlorination of the aromatic ring,23.5
Cc1nc(N(C)CCl)co1 + Cl ⇌ Cc1nc(N(C)C)co1 + ClCl,reverse of the chlorination of a saturated carbon,33.5
CN(C)c1coc(CCl)n1 + Cl ⇌ Cc1nc(N(C)C)co1 + ClCl,reverse of the chlorination of a saturated carbon,24.2
COc1ccc(C(O)CC=O)cc1 ⇌ COc1ccc(C(=O)CC=O)cc1 + [H][H],reverse of the hydrogenation of the C=O bond,13.9
COc1ccc(C(O)(C#N)CC=O)cc1 ⇌ COc1ccc(C(=O)CC=O)cc1 + C#N,reverse of the addition of hydrogen cyanide to the carbonyl group,8.4
COc1ccc(C(O)(O)CC=O)cc1 ⇌ COc1ccc(C(=O)CC=O)cc1 + O,reverse of the hydration of the carbonyl group,4.6
CN=CCC(=O)c1ccc(OC)cc1 + O ⇌ COc1ccc(C(=O)CC=O)cc1 + CN,reverse of the imine formation with methylamine,5.9
CC=CC + CF ⇌ CC=CCF + C,reverse of the exchange of groups with methane,-4.8
CC=CC(F)Cl + Cl ⇌ CC=CCF + ClCl,reverse of the chlorination of a saturated carbon,31.1
CCCCF ⇌ CC=CCF + [H][H],reverse of the hydrogenation of the C=C bond,28.9
CCC(Br)CF ⇌ CC=CCF + Br,reverse of the addition of hydrogen bromide to the C=C bond,17.5